# Calculated enthalpies of homolysis (gas phase, 298.15 K, ±2 kJ/mol)

## COC(=O)N1CCC(C(C)(C)C)C1

| bond | radicals formed | enthalpy of homolysis (kJ/mol) |
| --- | --- | --- |
| C-C | COC(=O)N1C[CH]CC1 + C[C](C)C (tert-butyl radical) | 353.9 |
| C-O | [CH3] (methyl radical) + CC(C)(C)C1CCN(C([O])=O)C1 | 359.4 |
| C-C | COC(=O)N1CCC([C](C)C)C1 + [CH3] (methyl radical) | 362.5 |
| C-H | COC(=O)N1[CH]C(C(C)(C)C)CC1 + [H] (hydrogen atom) | 382.8 |
| C-H | COC(=O)N1[CH]CC(C(C)(C)C)C1 + [H] (hydrogen atom) | 385.8 |
| C-H | COC(=O)N1CC[C](C(C)(C)C)C1 + [H] (hydrogen atom) | 403.8 |
| C-N | CO[C]=O + CC(C)(C)C1CC[N]C1 | 404.3 |
| C-H | COC(=O)N1C[CH]C(C(C)(C)C)C1 + [H] (hydrogen atom) | 410.7 |
| C-H | [CH2]OC(=O)N1CCC(C(C)(C)C)C1 + [H] (hydrogen atom) | 413.6 |
| C-O | C[O] (methoxy radical) + CC(C)(C)C1CCN([C]=O)C1 | 413.7 |
| C-H | [CH2]C(C)(C)C1CCN(C(=O)OC)C1 + [H] (hydrogen atom) | 425.0 |

## C=C(CC(C)=O)C1CO1

| bond | radicals formed | enthalpy of homolysis (kJ/mol) |
| --- | --- | --- |
| C-C | [CH2]C(=C)C1CO1 + C[C]=O (acetyl radical) | 290.6 |
| C-C | C=C(C[C]=O)C1CO1 + [CH3] (methyl radical) | 353.2 |
| C-H | C=C([CH]C(C)=O)C1CO1 + [H] (hydrogen atom) | 360.6 |
| C-C | C=[C]C1CO1 + [CH2]C(C)=O | 392.6 |
| C-H | C=C(CC(C)=O)[C]1CO1 + [H] (hydrogen atom) | 397.5 |
| C-H | [CH2]C(=O)CC(=C)C1CO1 + [H] (hydrogen atom) | 402.4 |
| C-H | C=C(CC(C)=O)C1[CH]O1 + [H] (hydrogen atom) | 436.3 |
| C-C | C=[C]CC(C)=O + [CH]1CO1 | 442.4 |
| C-H | [CH]=C(CC(C)=O)C1CO1 + [H] (hydrogen atom) | 470.4 |

## C#CCNC(=O)CN(C)C

| bond | radicals formed | enthalpy of homolysis (kJ/mol) |
| --- | --- | --- |
| C-N | C#CCNC([CH2])=O + C[N]C | 326.9 |
| C-N | C#CCNC(=O)C[N]C + [CH3] (methyl radical) | 327.9 |
| C-H | C#C[CH]NC(=O)CN(C)C + [H] (hydrogen atom) | 341.8 |
| C-C | C#CCN[C]=O + [CH2]N(C)C | 342.9 |
| C-N | C#C[CH2] + CN(C)CC([NH])=O | 361.0 |
| C-H | C#CCNC(=O)[CH]N(C)C + [H] (hydrogen atom) | 373.9 |
| C-H | C#CCNC(=O)CN([CH2])C + [H] (hydrogen atom) | 392.1 |
| C-N | C#CC[NH] + CN(C)C[C]=O | 410.0 |
| N-H | C#CC[N]C(=O)CN(C)C + [H] (hydrogen atom) | 468.1 |
| C-C | [C]#C + [CH2]NC(=O)CN(C)C | 484.3 |
| C-H | [C]#CCNC(=O)CN(C)C + [H] (hydrogen atom) | 557.5 |

## CCCCc1cccc(C(C)C)c1

| bond | radicals formed | enthalpy of homolysis (kJ/mol) |
| --- | --- | --- |
| C-C | C[CH]c1cccc(CCCC)c1 + [CH3] (methyl radical) | 320.5 |
| C-C | [CH2]CC + [CH2]c1cccc(C(C)C)c1 | 323.0 |
| C-H | CCCCc1cccc([C](C)C)c1 + [H] (hydrogen atom) | 363.9 |
| C-H | CCC[CH]c1cccc(C(C)C)c1 + [H] (hydrogen atom) | 369.1 |
| C-C | [CH2]C (ethyl radical) + [CH2]Cc1cccc(C(C)C)c1 | 373.3 |
| C-C | [CH3] (methyl radical) + [CH2]CCc1cccc(C(C)C)c1 | 374.6 |
| C-H | C[CH]CCc1cccc(C(C)C)c1 + [H] (hydrogen atom) | 413.3 |
| C-H | CC[CH]Cc1cccc(C(C)C)c1 + [H] (hydrogen atom) | 415.8 |
| C-C | CCCCc1c[c]ccc1 + C[CH]C (isopropyl radical) | 420.9 |
| C-H | [CH2]CCCc1cccc(C(C)C)c1 + [H] (hydrogen atom) | 424.1 |
| C-H | [CH2]C(C)c1cccc(CCCC)c1 + [H] (hydrogen atom) | 425.1 |
| C-C | [CH2]CCC + CC(C)c1c[c]ccc1 | 429.3 |
| C-H | CCCCc1[c]c(C(C)C)ccc1 + [H] (hydrogen atom) | 467.7 |
| C-H | CCCCc1c[c]cc(C(C)C)c1 + [H] (hydrogen atom) | 469.7 |
| C-H | CCCCc1cc[c]c(C(C)C)c1 + [H] (hydrogen atom) | 469.8 |
| C-H | CCCCc1[c]ccc(C(C)C)c1 + [H] (hydrogen atom) | 471.4 |

## CN(C)c1nc2ccc(N)cc2[nH]1

| bond | radicals formed | enthalpy of homolysis (kJ/mol) |
| --- | --- | --- |
| C-N | [CH3] (methyl radical) + C[N]c1nc2ccc(N)cc2[nH]1 | 270.2 |
| N-H | CN(C)C1=Nc2ccc(N)cc2[N]1 + [H] (hydrogen atom) | 327.7 |
| N-H | CN(C)c1nc2ccc([NH])cc2[nH]1 + [H] (hydrogen atom) | 359.8 |
| C-H | [CH2]N(C)c1nc2ccc(N)cc2[nH]1 + [H] (hydrogen atom) | 380.4 |
| C-N | CN(C)c1nc2cc[c]cc2[nH]1 + [NH2] (amino radical) | 429.3 |
| C-N | C[N]C + Nc1ccc2n[c][nH]c2c1 | 431.6 |
| C-H | CN(C)c1nc2c[c]c(N)cc2[nH]1 + [H] (hydrogen atom) | 474.6 |
| C-H | CN(C)c1nc2ccc(N)[c]c2[nH]1 + [H] (hydrogen atom) | 476.6 |
| C-H | CN(C)c1nc2[c]cc(N)cc2[nH]1 + [H] (hydrogen atom) | 477.7 |

## C1CC(C2CCN2)C1

| bond | radicals formed | enthalpy of homolysis (kJ/mol) |
| --- | --- | --- |
| C-C | [CH]1CCC1 + [CH]1CCN1 | 366.9 |
| C-H | C1CC([C]2CCN2)C1 + [H] (hydrogen atom) | 384.5 |
| N-H | C1CC(C2CC[N]2)C1 + [H] (hydrogen atom) | 390.8 |
| C-H | [CH]1CC(C2CCC2)N1 + [H] (hydrogen atom) | 393.1 |
| C-H | C1C[C](C2CCN2)C1 + [H] (hydrogen atom) | 409.9 |
| C-H | [CH]1CC(C2CCN2)C1 + [H] (hydrogen atom) | 415.0 |
| C-H | [CH]1CCC1C1CCN1 + [H] (hydrogen atom) | 415.4 |
| C-H | [CH]1CNC1C1CCC1 + [H] (hydrogen atom) | 420.7 |

## CC(=O)OCC(N)CN(C)C

| bond | radicals formed | enthalpy of homolysis (kJ/mol) |
| --- | --- | --- |
| C-C | CC(=O)OC[CH]N + [CH2]N(C)C | 304.4 |
| C-N | C[N]CC(N)COC(C)=O + [CH3] (methyl radical) | 324.6 |
| C-N | [CH2]C(N)COC(C)=O + C[N]C | 337.3 |
| C-C | [CH2]OC(C)=O + CN(C)C[CH]N | 341.4 |
| C-H | CC(=O)OC[C](N)CN(C)C + [H] (hydrogen atom) | 364.9 |
| C-N | CC(=O)OC[CH]CN(C)C + [NH2] (amino radical) | 366.1 |
| C-O | CC([O])=O + [CH2]C(N)CN(C)C | 374.6 |
| C-H | CC(=O)OCC(N)[CH]N(C)C + [H] (hydrogen atom) | 389.9 |
| C-H | [CH2]N(C)CC(N)COC(C)=O + [H] (hydrogen atom) | 390.3 |
| C-C | [CH3] (methyl radical) + CN(C)CC(N)CO[C]=O | 392.4 |
| C-H | [CH2]C(=O)OCC(N)CN(C)C + [H] (hydrogen atom) | 411.9 |
| C-H | CC(=O)O[CH]C(N)CN(C)C + [H] (hydrogen atom) | 413.3 |
| C-O | C[C]=O (acetyl radical) + CN(C)CC(N)C[O] | 416.7 |
| N-H | CC(=O)OCC([NH])CN(C)C + [H] (hydrogen atom) | 423.6 |

## CC(=O)Oc1cccc(C(=O)NCCO)c1

| bond | radicals formed | enthalpy of homolysis (kJ/mol) |
| --- | --- | --- |
| C-O | C[C]=O (acetyl radical) + [O]c1cccc(C(=O)NCCO)c1 | 323.1 |
| C-C | [CH2]NC(=O)c1cccc(OC(C)=O)c1 + [CH2]O | 342.2 |
| C-H | CC(=O)Oc1cccc(C(=O)NC[CH]O)c1 + [H] (hydrogen atom) | 386.8 |
| C-H | CC(=O)Oc1cccc(C(=O)N[CH]CO)c1 + [H] (hydrogen atom) | 390.9 |
| C-C | [CH3] (methyl radical) + O=[C]Oc1cccc(C(=O)NCCO)c1 | 394.2 |
| C-O | [CH2]CNC(=O)c1cccc(OC(C)=O)c1 + [OH] (hydroxyl radical) | 404.2 |
| C-N | CC(=O)Oc1cccc([C]=O)c1 + [NH]CCO | 406.7 |
| C-N | CC(=O)Oc1cccc(C([NH])=O)c1 + [CH2]CO | 407.0 |
| C-H | [CH2]C(=O)Oc1cccc(C(=O)NCCO)c1 + [H] (hydrogen atom) | 411.8 |
| C-O | CC([O])=O + O=C(NCCO)c1c[c]ccc1 | 420.7 |
| C-C | CC(=O)Oc1c[c]ccc1 + O=[C]NCCO | 429.1 |
| O-H | CC(=O)Oc1cccc(C(=O)NCC[O])c1 + [H] (hydrogen atom) | 443.0 |
| N-H | CC(=O)Oc1cccc(C(=O)[N]CCO)c1 + [H] (hydrogen atom) | 444.5 |
| C-H | CC(=O)Oc1[c]c(C(=O)NCCO)ccc1 + [H] (hydrogen atom) | 461.8 |
| C-H | CC(=O)Oc1cc[c]c(C(=O)NCCO)c1 + [H] (hydrogen atom) | 468.0 |
| C-H | CC(=O)Oc1c[c]cc(C(=O)NCCO)c1 + [H] (hydrogen atom) | 473.7 |
| C-H | CC(=O)Oc1[c]ccc(C(=O)NCCO)c1 + [H] (hydrogen atom) | 478.0 |